Distorted molecules: computed positions (Å) and forces (eV/Å, ±0.009); atoms in the order of the SMILES, hydrogens last

C=C/C=C(/C=O)C(=O)OC(F)(F)F:

Energy above the relaxed shape: 0.296 eV

C1: at (2.178, 0.827, -2.718); force (-0.012, 0.020, -0.029)
C2: at (1.587, 0.382, -1.598); force (-0.002, 0.000, -0.001)
C3: at (0.198, 0.687, -1.353); force (-0.008, 0.018, -0.016)
C4: at (-0.577, 0.352, -0.294); force (-0.013, 0.011, -0.008)
C5: at (-2.001, 0.803, -0.316); force (0.007, 0.002, -0.021)
O6: at (-2.458, 1.462, -1.223); force (0.003, -0.004, 0.006)
C7: at (-0.056, -0.427, 0.843); force (-0.228, -0.023, 0.098)
O8: at (1.059, -0.817, 1.016); force (0.126, -0.022, 0.014)
O9: at (-1.078, -0.670, 1.755); force (-0.268, 0.063, -0.660)
C10: at (-0.776, -1.377, 2.889); force (-3.073, -2.119, -2.570)
F11: at (0.049, -0.805, 3.575); force (4.290, 2.963, 3.484)
F12: at (-0.340, -2.593, 2.617); force (-0.138, -0.643, -0.349)
F13: at (-1.900, -1.476, 3.577); force (-0.711, -0.237, 0.008)
H14: at (1.630, 1.415, -3.443); force (0.008, -0.016, 0.014)
H15: at (3.215, 0.615, -2.929); force (0.006, -0.003, 0.004)
H16: at (2.133, -0.201, -0.875); force (0.006, -0.003, 0.011)
H17: at (-0.313, 1.264, -2.118); force (0.010, -0.006, 0.007)
H18: at (-2.624, 0.510, 0.536); force (-0.002, -0.001, 0.010)

O=[N+]([O-])C[C@H](F)CCl:

Energy above the relaxed shape: 0.561 eV

O1: at (0.842, 1.876, -1.531); force (1.686, 3.803, 1.991)
N2: at (0.327, 0.867, -1.742); force (-1.219, -4.998, -7.287)
O3: at (0.303, 0.352, -2.979); force (-0.139, 1.168, 3.678)
C4: at (-0.377, 0.047, -0.782); force (-0.230, 0.078, 1.249)
C5: at (0.463, -0.012, 0.467); force (-0.165, -0.227, 0.352)
F6: at (1.597, -0.759, 0.188); force (-0.022, 0.035, -0.027)
C7: at (-0.248, -0.708, 1.608); force (0.040, 0.014, 0.082)
Cl8: at (-1.624, 0.272, 2.162); force (0.013, -0.008, -0.008)
H9: at (-0.566, -0.942, -1.188); force (0.151, 0.204, -0.202)
H10: at (-1.309, 0.573, -0.591); force (-0.109, -0.080, 0.155)
H11: at (0.782, 0.987, 0.758); force (0.002, 0.008, 0.028)
H12: at (-0.626, -1.682, 1.305); force (0.010, 0.014, -0.010)
H13: at (0.437, -0.825, 2.441); force (-0.021, -0.012, -0.001)

C#C[C@H](C=C)S/C=C/OC:

Energy above the relaxed shape: 0.275 eV

C1: at (1.783, 1.821, -1.303); force (-0.056, 0.007, 0.029)
C2: at (0.703, 1.948, -0.781); force (0.090, -0.020, -0.025)
C3: at (-0.602, 2.054, -0.148); force (0.219, -0.068, 0.146)
C4: at (-0.583, 1.863, 1.340); force (1.098, -0.604, 1.803)
C5: at (0.460, 1.431, 2.126); force (-0.031, 1.015, -6.650)
S6: at (-1.796, 0.874, -0.917); force (-0.006, 0.004, 0.011)
C7: at (-1.049, -0.653, -0.506); force (-0.004, -0.010, 0.006)
C8: at (-0.355, -1.303, -1.451); force (0.013, -0.011, -0.026)
O9: at (0.251, -2.497, -1.340); force (-0.007, 0.004, -0.009)
C10: at (0.166, -3.120, -0.068); force (0.000, 0.026, 0.017)
H11: at (2.732, 1.725, -1.771); force (-0.007, 0.001, 0.005)
H12: at (-1.043, 3.024, -0.388); force (-0.003, -0.019, 0.044)
H13: at (-1.530, 2.058, 1.828); force (-0.117, 0.055, -0.100)
H14: at (1.415, 1.240, 1.563); force (-0.877, 0.099, 1.004)
H15: at (0.396, 1.305, 3.110); force (-0.314, -0.458, 3.733)
H16: at (-1.179, -1.034, 0.496); force (0.000, 0.003, 0.005)
H17: at (-0.233, -0.888, -2.442); force (0.000, 0.000, 0.010)
H18: at (0.711, -4.053, -0.151); force (0.005, -0.012, -0.001)
H19: at (-0.874, -3.317, 0.194); force (0.000, -0.002, 0.000)
H20: at (0.620, -2.489, 0.698); force (-0.003, -0.009, -0.004)

O=NCCF:

Energy above the relaxed shape: 0.097 eV

O1: at (0.184, -2.187, -0.967); force (0.020, -0.475, 0.141)
N2: at (-0.279, -1.523, -0.070); force (0.293, -0.001, -0.445)
C3: at (-0.360, -0.116, -0.451); force (-0.575, 1.917, 0.779)
C4: at (0.251, 0.772, 0.675); force (-0.076, -1.836, -1.233)
F5: at (1.613, 0.558, 0.647); force (0.278, 0.210, 0.150)
H6: at (0.085, 0.102, -1.431); force (-0.022, -0.293, 0.297)
H7: at (-1.440, 0.131, -0.466); force (0.373, -0.212, -0.085)
H8: at (0.056, 1.812, 0.506); force (-0.155, 0.477, 0.005)
H9: at (-0.121, 0.404, 1.619); force (-0.138, 0.214, 0.390)

COCCO/C=C/CC(=O)O:

Energy above the relaxed shape: 1.002 eV

C1: at (-3.889, -1.474, -2.041); force (-0.769, 7.682, 5.870)
O2: at (-2.595, -1.363, -1.476); force (0.452, -0.123, -0.070)
C3: at (-2.485, -0.439, -0.382); force (-1.182, 0.298, -1.650)
C4: at (-1.079, -0.347, 0.089); force (0.330, -1.863, -0.811)
O5: at (-0.393, 0.362, -0.903); force (2.476, 0.350, 0.339)
C6: at (0.975, 0.552, -0.622); force (-0.846, 0.082, -0.060)
C7: at (1.664, 0.154, 0.477); force (-1.518, -0.511, -0.381)
C8: at (3.120, 0.417, 0.634); force (-0.422, 1.841, 0.531)
C9: at (3.391, 1.166, 1.970); force (0.529, -1.269, -1.742)
O10: at (2.634, 1.318, 2.863); force (-1.237, 0.299, 1.168)
O11: at (4.657, 1.571, 2.005); force (0.787, -0.144, -1.128)
H12: at (-4.259, -0.424, -2.452); force (0.869, -1.684, 0.591)
H13: at (-4.622, -1.649, -1.233); force (0.133, -0.575, -0.455)
H14: at (-3.914, -2.068, -2.777); force (0.091, -4.860, -5.115)
H15: at (-3.110, -0.791, 0.415); force (-0.534, -0.040, 0.599)
H16: at (-2.841, 0.565, -0.753); force (0.283, -0.762, 0.560)
H17: at (-0.654, -1.418, 0.181); force (-0.512, 1.604, 0.124)
H18: at (-1.031, 0.199, 1.013); force (0.031, 0.033, 0.685)
H19: at (1.405, 1.143, -1.441); force (-0.006, -0.408, 0.482)
H20: at (1.132, -0.393, 1.286); force (0.601, 0.471, -0.719)
H21: at (3.448, 1.117, -0.157); force (0.107, -0.601, 0.246)
H22: at (3.719, -0.478, 0.627); force (0.313, -0.279, -0.066)
H23: at (4.826, 2.015, 2.821); force (0.022, 0.457, 1.002)

CC(=O)[C@H]1[C@H]2[C@H](c3ccc([N+](=O)[O-])cc3)[C@@H]12:

Energy above the relaxed shape: 0.391 eV

C1: at (-0.352, -1.346, -4.602); force (0.008, -0.015, 0.006)
C2: at (-0.932, -1.294, -3.212); force (-0.008, 0.002, 0.001)
O3: at (-2.033, -0.843, -2.986); force (0.001, 0.001, -0.006)
C4: at (-0.030, -1.807, -2.121); force (0.017, 0.000, 0.004)
C5: at (0.746, -0.836, -1.276); force (-0.027, 0.006, 0.006)
C6: at (-0.390, -0.160, -0.568); force (0.010, -0.019, -0.008)
C7: at (-0.116, 0.446, 0.761); force (-0.036, 0.031, -0.001)
C8: at (-0.817, 1.592, 1.142); force (0.016, -0.016, -0.008)
C9: at (-0.598, 2.187, 2.376); force (0.025, -0.022, 0.046)
C10: at (0.334, 1.616, 3.227); force (0.193, -0.441, -0.293)
N11: at (0.570, 2.233, 4.537); force (3.847, -6.266, -1.911)
O12: at (1.388, 1.701, 5.274); force (0.711, -0.707, 0.290)
O13: at (-0.013, 3.160, 4.791); force (-4.713, 7.424, 1.963)
C14: at (1.049, 0.480, 2.883); force (-0.030, -0.027, -0.062)
C15: at (0.817, -0.101, 1.645); force (0.014, 0.010, 0.011)
C16: at (-0.345, -1.658, -0.677); force (0.009, -0.007, -0.004)
H17: at (0.579, -0.779, -4.633); force (0.000, -0.002, -0.002)
H18: at (-1.061, -0.939, -5.315); force (-0.003, 0.004, -0.005)
H19: at (-0.110, -2.377, -4.866); force (-0.007, 0.011, 0.002)
H20: at (0.533, -2.693, -2.398); force (-0.005, -0.001, -0.004)
H21: at (1.798, -0.816, -1.051); force (0.011, 0.004, 0.003)
H22: at (-1.132, 0.366, -1.157); force (0.005, -0.003, 0.007)
H23: at (-1.544, 2.018, 0.464); force (-0.002, 0.000, -0.009)
H24: at (-1.133, 3.071, 2.684); force (-0.017, 0.016, -0.014)
H25: at (1.765, 0.069, 3.578); force (-0.016, 0.023, 0.003)
H26: at (1.369, -0.988, 1.369); force (0.004, -0.017, -0.010)
H27: at (-0.287, -2.385, 0.114); force (-0.007, 0.010, -0.005)

O=C1NC(=O)[C@@H](C(F)(F)F)[C@H]1Cc1ccccc1:

Energy above the relaxed shape: 0.375 eV

O1: at (0.220, -1.385, 3.315); force (0.431, 0.040, -1.114)
C2: at (0.789, -1.452, 2.235); force (-0.826, -0.011, 1.851)
N3: at (1.820, -2.290, 1.962); force (1.813, -1.447, 0.011)
C4: at (2.296, -2.242, 0.636); force (-0.371, -0.196, 0.306)
O5: at (3.274, -2.797, 0.209); force (-0.301, 0.223, 0.285)
C6: at (1.271, -1.392, -0.143); force (-0.185, 0.015, 1.446)
C7: at (0.342, -2.323, -0.911); force (1.295, 1.218, 0.761)
F8: at (1.060, -3.103, -1.678); force (0.300, -0.887, -0.818)
F9: at (-0.474, -1.627, -1.667); force (-0.792, 0.311, -0.667)
F10: at (-0.363, -3.062, -0.086); force (-0.750, -0.771, 0.518)
C11: at (0.578, -0.605, 1.032); force (-0.674, 0.137, -1.555)
C12: at (-0.858, -0.108, 0.863); force (-0.615, 0.328, -0.397)
C13: at (-0.995, 1.123, -0.049); force (-0.385, -2.030, 0.441)
C14: at (-1.818, 1.077, -1.172); force (-0.563, -1.332, -0.747)
C15: at (-1.907, 2.157, -2.025); force (0.001, 1.076, -0.047)
C16: at (-1.200, 3.352, -1.733); force (-0.892, -1.279, -0.083)
C17: at (-0.456, 3.387, -0.584); force (1.580, 1.554, 1.046)
C18: at (-0.339, 2.268, 0.262); force (0.070, 1.514, -0.961)
H19: at (2.269, -2.883, 2.690); force (-0.582, 0.748, -0.921)
H20: at (1.782, -0.765, -0.849); force (0.126, 0.272, -0.307)
H21: at (1.191, 0.263, 1.190); force (0.427, 0.498, 0.154)
H22: at (-1.517, -0.908, 0.487); force (0.272, 0.284, 0.234)
H23: at (-1.234, 0.181, 1.852); force (0.171, -0.231, -0.073)
H24: at (-2.362, 0.127, -1.435); force (0.623, 1.164, 0.433)
H25: at (-2.567, 2.137, -2.886); force (0.162, -0.145, 0.054)
H26: at (-1.310, 4.207, -2.367); force (0.084, 0.295, -0.223)
H27: at (0.116, 4.337, -0.316); force (-0.884, -1.407, -0.358)
H28: at (0.270, 2.337, 1.126); force (0.469, 0.058, 0.735)

COC(=O)[C@H]1CN1c1ccncc1:

Energy above the relaxed shape: 0.685 eV

C1: at (3.420, 0.492, -2.504); force (-0.881, 1.670, -0.403)
O2: at (2.578, 0.570, -1.359); force (-1.734, 0.475, -0.369)
C3: at (1.252, 0.852, -1.678); force (1.465, -1.038, 0.941)
O4: at (0.838, 0.978, -2.789); force (0.001, 0.215, -0.163)
C5: at (0.446, 0.852, -0.417); force (2.335, 1.958, 0.725)
C6: at (-0.812, 1.653, -0.431); force (-0.489, 1.142, -2.131)
N7: at (-0.797, 0.232, -0.505); force (-2.492, -2.611, 2.414)
C8: at (-1.241, -0.468, 0.730); force (3.071, -1.266, -1.959)
C9: at (-0.408, -1.511, 1.285); force (-1.253, 2.465, -1.481)
C10: at (-0.909, -2.160, 2.357); force (1.849, -2.101, 1.473)
N11: at (-2.088, -1.961, 2.921); force (-0.446, -0.376, 0.894)
C12: at (-2.824, -1.034, 2.386); force (-1.548, 0.858, -0.418)
C13: at (-2.451, -0.288, 1.275); force (-2.129, 2.188, -0.604)
H14: at (3.394, 1.461, -3.060); force (0.095, -0.845, 0.378)
H15: at (4.364, 0.309, -2.099); force (1.572, -0.216, 0.377)
H16: at (3.122, -0.300, -3.146); force (-0.314, -0.589, -0.547)
H17: at (1.032, 0.914, 0.537); force (-0.640, -0.478, -1.016)
H18: at (-1.134, 2.142, 0.460); force (-0.028, 0.099, 0.601)
H19: at (-1.120, 2.139, -1.393); force (0.441, -0.425, 1.080)
H20: at (0.550, -1.672, 0.856); force (0.643, -0.353, -0.084)
H21: at (-0.278, -2.924, 2.876); force (-0.575, 0.620, -0.635)
H22: at (-3.819, -0.835, 2.791); force (0.342, -0.246, 0.150)
H23: at (-3.124, 0.507, 0.827); force (0.715, -1.144, 0.775)